Computed proton affinities of CC(C)(C)CCc1cccc(O)c1 (isolated molecules, 298.15 K, ±2 kJ/mol)

ion formed: atom; proton affinity (kJ/mol)
CC(C)(C)CCc1cccc([OH2+])c1: O; 758